Isomers (calculated, gas phase, 298.15 K):

C8H15FN4O3 (±1.1 kJ/mol):

isomer                                  relative enthalpy (kJ/mol)
C[C@@H]1C[C@H](NCF)N(C(=O)NC(=O)O)CN1   0.0
C[C@@H]1C[C@@H](NCF)N(C(=O)NC(=O)O)CN1  14.5

C9H15NO2 (±2 kJ/mol):

isomer                                   relative enthalpy (kJ/mol)
CC(=O)[C@H]1CC[C@H](C(N)=O)CC1           0.0
CC(=O)C[C@@H]1CC[C@H]1NC(C)=O            91.1
CN(C)C1=CCC[C@@H]1CC(=O)O                100.7
CN(C)[C@@H]1CCC=C1CC(=O)O                109.0
CC(=O)N[C@@H]1CC[C@H]([C@H]2CO2)C1       142.6
CC(=O)N/C=C(\CCO)C1CC1                   177.6
COC[C@@H]1C[C@@H]1/C=C\NC(C)=O           225.8
COC(=O)[C@@H]1C[C@H]1/C=C/N(C)C          231.8
CC(=O)O/C=C(\C1CC1)N(C)C                 245.8
C=CC[C@H]1CC[C@H]([N+](=O)[O-])CC1       355.4
O=[N+]([O-])[C@@H]1CC[C@@H](C2CCC2)C1    395.1
CC(C)(C)/C=C/[C@@H]1C[C@H]1[N+](=O)[O-]  449.7

C15H10N2O2 (±3 kJ/mol):

isomer                        relative enthalpy (kJ/mol)
O=C(Oc1cccc2cncnc12)c1ccccc1  0.0
O=C(Oc1cnc2ccccc2c1)c1ccccn1  19.6
O=C(Oc1ccccc1)c1ccc2cnncc2c1  91.3
O=C(Oc1ccnnc1)c1ccc2ccccc2c1  93.4

C5H7N3OS (±1.9 kJ/mol):

isomer                 relative enthalpy (kJ/mol)
C[S@@](=O)c1nccc(N)n1  0.0
CN[C@@H]1Cc2nonc2S1    203.7

C11H11ClO (±1 kJ/mol):

isomer                  relative enthalpy (kJ/mol)
O=C(/C=C/CCl)Cc1ccccc1  0.0
O=C(/C=C\CCl)Cc1ccccc1  4.5

C9H11BrFN7O (±1.2 kJ/mol):

isomer                                     relative enthalpy (kJ/mol)
CN(C)COc1cnc(/N=N/c2nc(Br)c(F)[nH]2)[nH]1  0.0
CN(C)COc1cnc(/N=N\c2nc(Br)c(F)[nH]2)[nH]1  35.5

C15H20N4 (±1.2 kJ/mol):

isomer                            relative enthalpy (kJ/mol)
CCc1cccc(/C=C(/N(C)C)n2cnnc2)c1C  0.0
CCc1cccc(/C=C(\N(C)C)n2cnnc2)c1C  9.3

C13H16N2O2 (±3 kJ/mol):

isomer                                      relative enthalpy (kJ/mol)
CC(C)(C)[C@@H]1C(=O)NC(=O)[C@H]1c1ccncc1    0.0
CC(=O)N[C@@H]1CC[C@@H](c2ccc(N)cc2)C1=O     35.8
N#C[C@@H](CCO)C(=O)NCCc1ccccc1              87.4
CC(=O)NN1CC[C@@H](c2ccccc2)CC1=O            91.3
CC#C[C@@H](N)C(=O)NCc1ccc(OC)cc1            272.0
CC(C)(C)[C@@H](C#N)Cc1ccc([N+](=O)[O-])cc1  347.9